Computed positions (Å), relaxed positions (Å), forces (eV/Å, ±0.009) and work on the way back, half of force times distance (eV), distorted molecules. Atoms in the order of the SMILES, hydrogens last

**C=C[C@@H](Br)C[C@H](C=C)C1CC1**

{"atoms": ["C", "C", "C", "Br", "C", "C", "C", "C", "C", "C", "C", "H", "H", "H", "H", "H", "H", "H", "H", "H", "H", "H", "H", "H", "H", "H"],
 "positions": [[-3.487, -0.735, 2.085], [-2.868, -0.901, 0.826], [-1.372, -0.816, 0.976], [-0.809, -2.777, 0.258], [-0.889, -0.059, -0.273], [0.641, 0.15, -0.319], [1.237, 0.604, 1.108], [1.936, -0.031, 1.765], [1.119, 0.968, -1.391], [2.529, 0.916, -2.114], [1.331, 0.341, -2.72], [-4.592, -0.714, 2.083], [-3.089, -0.499, 3.057], [-3.466, -1.067, 0.041], [-0.895, -0.776, 1.894], [-1.317, 0.944, 0.045], [-1.32, -0.173, -1.187], [1.032, -0.876, -0.486], [0.863, 1.624, 1.244], [2.29, -0.966, 1.652], [2.303, 0.49, 2.705], [0.735, 2.141, -1.391], [3.126, 1.672, -2.261], [3.051, 0.086, -1.616], [1.202, -0.633, -2.696], [0.897, 0.992, -3.561]],
 "relaxed_positions": [[-3.533, -0.674, 2.066], [-2.884, -0.919, 0.93], [-1.4, -0.929, 0.831], [-0.836, -2.767, 0.383], [-0.863, 0.032, -0.216], [0.662, 0.152, -0.244], [1.185, 0.691, 1.055], [1.96, 0.006, 1.896], [1.091, 1.022, -1.403], [2.465, 0.841, -1.973], [1.26, 0.387, -2.754], [-4.612, -0.647, 2.102], [-2.996, -0.497, 2.989], [-3.43, -1.105, 0.011], [-0.946, -0.745, 1.802], [-1.295, 1.014, 0.007], [-1.226, -0.264, -1.201], [1.085, -0.845, -0.398], [0.897, 1.709, 1.302], [2.257, -1.011, 1.675], [2.315, 0.442, 2.819], [0.702, 2.032, -1.388], [2.996, 1.714, -2.322], [3.085, 0.083, -1.518], [1.08, -0.676, -2.823], [0.982, 0.955, -3.629]],
 "forces": [[-1.39, -0.042, -3.291], [1.833, 1.179, 9.401], [-1.893, -2.758, -7.117], [-0.092, 0.224, 0.801], [2.078, 4.185, 5.118], [0.69, -2.459, 3.091], [-12.01, 8.837, -12.89], [9.819, -4.71, 12.27], [0.419, 5.384, -2.056], [-2.674, -6.355, 4.275], [-1.402, 6.93, -2.759], [0.574, -0.121, 0.055], [0.816, -0.176, -0.167], [-1.286, -0.592, -3.208], [0.565, 0.542, 1.544], [0.507, -0.189, -0.543], [-1.311, -1.48, -2.328], [0.104, 0.342, 0.107], [0.472, -0.163, 0.662], [0.928, -3.014, -0.734], [-0.164, -0.963, -0.841], [0.654, -3.163, -0.11], [2.286, 4.289, -1.435], [0.388, 0.474, -0.26], [-0.418, -4.479, -0.558], [0.505, -1.72, 0.975]],
 "work": [[0.062], [0.464], [0.698], [0.052], [0.363], [0.121], [1.038], [0.834], [0.152], [0.625], [0.256], [-0.009], [0.043], [0.036], [-0.077], [0.009], [0.022], [0.013], [0.02], [0.044], [-0.026], [0.161], [-0.015], [-0.007], [0.157], [0.02]]}

Sum of the work: 5.059 eV. Energy above the relaxed shape: 4.963 eV

**CC[C@@H](C)ON=O**

{"atoms": ["C", "C", "C", "C", "O", "N", "O", "H", "H", "H", "H", "H", "H", "H", "H", "H"],
 "positions": [[-1.078, 0.943, 1.492], [-0.073, 1.084, 0.345], [0.061, -0.201, -0.395], [1.005, -0.084, -1.59], [0.467, -1.245, 0.347], [-0.158, -2.454, 0.032], [0.163, -3.307, 0.697], [-2.096, 0.805, 1.039], [-0.912, 0.186, 2.151], [-1.139, 1.963, 2.021], [-0.263, 1.843, -0.309], [0.944, 1.25, 0.791], [-0.953, -0.499, -0.861], [1.142, -0.98, -2.165], [0.708, 0.749, -2.301], [2.02, 0.091, -1.282]],
 "relaxed_positions": [[-1.07, 0.986, 1.464], [-0.023, 1.06, 0.364], [0.044, -0.199, -0.478], [1.027, -0.102, -1.624], [0.452, -1.269, 0.405], [-0.182, -2.468, 0.03], [0.168, -3.362, 0.708], [-2.061, 0.811, 1.044], [-0.849, 0.175, 2.156], [-1.105, 1.914, 2.031], [-0.238, 1.893, -0.307], [0.966, 1.242, 0.789], [-0.951, -0.454, -0.85], [1.052, -1.033, -2.186], [0.74, 0.703, -2.299], [2.028, 0.102, -1.244]],
 "forces": [[-1.866, 4.358, -2.149], [1.895, -2.654, 3.499], [-2.267, 0.463, -4.759], [0.005, 1.487, -0.934], [1.732, -1.179, 3.164], [-2.24, 2.336, -3.065], [1.481, -2.909, 2.527], [0.738, -0.02, 0.453], [0.788, -1.958, 1.708], [0.091, -1.651, -0.428], [-0.749, 1.992, -1.596], [-0.731, 0.221, -0.332], [1.066, 0.556, 0.763], [-0.701, -0.674, -0.255], [0.271, -0.948, 0.867], [0.486, 0.583, 0.537]],
 "work": [[0.116], [0.112], [0.217], [0.003], [0.093], [0.014], [0.098], [0.014], [0.04], [0.04], [0.039], [-0.009], [0.018], [0.052], [0.027], [0.015]]}

Sum of the work: 0.889 eV. Energy above the relaxed shape: 0.857 eV

**C=C(C)/C=C(\c1ccccc1)C1CC1**

{"atoms": ["C", "C", "C", "C", "C", "C", "C", "C", "C", "C", "C", "C", "C", "C", "H", "H", "H", "H", "H", "H", "H", "H", "H", "H", "H", "H", "H", "H", "H", "H"],
 "positions": [[3.102, 1.919, 1.114], [2.171, 1.067, 0.938], [1.903, 0.012, 1.92], [1.368, 1.38, -0.228], [0.212, 0.688, -0.702], [-0.415, -0.34, 0.016], [-0.136, -1.713, -0.283], [-0.746, -2.818, 0.331], [-1.766, -2.557, 1.288], [-2.077, -1.24, 1.606], [-1.351, -0.201, 0.952], [-0.431, 1.167, -1.957], [-1.052, 0.256, -2.867], [-2.009, 1.18, -2.108], [3.858, 1.904, 2.077], [3.36, 2.817, 0.415], [2.636, 0.096, 2.717], [1.803, -0.987, 1.403], [0.886, 0.122, 2.378], [1.651, 2.228, -0.758], [0.711, -1.899, -1.068], [-0.514, -3.739, 0.083], [-2.178, -3.456, 1.772], [-2.819, -1.053, 2.341], [-1.708, 0.755, 1.328], [0.08, 2.033, -2.428], [-1.095, -0.767, -2.639], [-0.869, 0.451, -3.946], [-2.516, 0.727, -1.376], [-2.315, 1.959, -2.614]],
 "relaxed_positions": [[3.171, 1.983, 1.18], [2.139, 1.149, 0.97], [1.869, 0.031, 1.938], [1.312, 1.373, -0.217], [0.215, 0.73, -0.665], [-0.433, -0.418, 0.021], [-0.091, -1.732, -0.305], [-0.705, -2.803, 0.334], [-1.681, -2.575, 1.299], [-2.042, -1.27, 1.618], [-1.426, -0.201, 0.979], [-0.419, 1.198, -1.927], [-1.055, 0.235, -2.9], [-1.917, 1.175, -2.114], [3.818, 1.871, 2.037], [3.382, 2.794, 0.495], [2.617, 0.04, 2.727], [1.896, -0.938, 1.442], [0.884, 0.125, 2.391], [1.655, 2.202, -0.829], [0.674, -1.908, -1.05], [-0.422, -3.815, 0.08], [-2.158, -3.407, 1.797], [-2.802, -1.084, 2.364], [-1.699, 0.816, 1.232], [0.089, 2.04, -2.376], [-1.084, -0.808, -2.622], [-0.906, 0.43, -3.951], [-2.512, 0.748, -1.32], [-2.362, 2.015, -2.624]],
 "forces": [[6.626, 4.809, 2.45], [-2.85, -0.979, -1.114], [-1.69, -1.423, 0.09], [-3.954, -3.593, -0.623], [3.611, 4.255, -0.076], [0.268, -4.53, -0.363], [1.942, -0.673, -1.693], [-1.581, 5.891, 1.258], [0.828, -0.752, -0.265], [1.563, -1.09, -1.303], [-3.617, 1.02, 3.183], [0.279, 1.723, 1.215], [-0.986, 0.29, -2.554], [5.524, -2.587, -0.779], [-2.015, -0.166, -2.458], [-0.742, -1.901, 1.224], [0.098, -0.574, -0.084], [0.669, 0.84, 0.843], [0.809, 0.161, -0.307], [0.575, 1.213, -1.03], [-1.694, 0.252, 1.474], [1.221, -4.254, -1.151], [-0.222, 0.803, -0.098], [-0.433, 0.49, 0.443], [0.509, 0.37, -0.501], [-0.417, -0.642, 0.504], [-0.039, -1.154, 0.381], [-0.356, -0.182, 0.869], [-1.997, -1.251, 2.571], [-1.93, 3.636, -2.11]],
 "work": [[0.463], [-0.012], [0.016], [0.12], [0.093], [0.173], [0.069], [0.014], [0.041], [0.036], [0.179], [0.047], [0.041], [0.263], [0.092], [0.063], [0.015], [0.068], [-0.003], [0.022], [0.043], [0.22], [0.016], [-0.006], [0.038], [0.009], [0.027], [0.006], [0.055], [0.158]]}

Sum of the work: 2.363 eV. Energy above the relaxed shape: 2.359 eV